Bond strengths of O=C(O)CC(=O)CCl (calculated, isolated molecules, 298.15 K, ±0.5 kcal/mol)

bond: radicals formed, bond dissociation enthalpy (kcal/mol)
- C-Cl: [CH2]C(=O)CC(=O)O + [Cl], 76.7
- C-C: [CH2]C(=O)O + O=[C]CCl, 78.9
- C-C: O=[C]CC(=O)O + [CH2]Cl, 81.7
- C-C: O=[C]O + [CH2]C(=O)CCl, 85.1
- C-H: O=C(O)CC(=O)[CH]Cl + [H], 90.3
- C-H: O=C(O)[CH]C(=O)CCl + [H], 93.3
- C-O: O=[C]CC(=O)CCl + [OH], 109.5
- O-H: [O]C(=O)CC(=O)CCl + [H], 111.3